Computed vibrations of CS(=O)(=O)c1cc(=O)c2ccccc2o1, C10H8O4S (gas phase, harmonic)

Frequencies (harmonic, cm-1): 37, 61, 120, 127, 161, 198, 216, 252, 272, 295, 306, 367, 434, 474, 494, 505, 531, 543, 580, 616, 624, 685, 739, 770, 780, 790, 852, 885, 899, 932, 977, 982, 985, 1011, 1040, 1084, 1102, 1144, 1170, 1195, 1239, 1267, 1310, 1351, 1354, 1395, 1404, 1458, 1464, 1501, 1512, 1622, 1658, 1667, 1727, 3062, 3168, 3181, 3195, 3205, 3215, 3220, 3234
Zero-point energy: 435 kJ/mol
Entropy at 298.15 K (vibrations below 60 cm^-1 counted as 60): 466.3 J/(mol K)
Rotational constants (GHz): 1.137, 0.366, 0.295